**Computed reaction enthalpies from bond strengths (gas phase, 298.15 K, bond dissociation enthalpies in kcal/mol, ±0.6 kcal/mol)**

C=CC=C(C#N)C(=O)Oc1ccccc1 + C -> Cc1ccccc1 + C=CC=C(C#N)C(=O)O; broken C-O in C=CC=C(C#N)C(=O)Oc1ccccc1 102.4, C-H in C 104.7; formed C-C in Cc1ccccc1 103.0, O-H in C=CC=C(C#N)C(=O)O 111.1; ΔH 207.1 - 214.1 = -7.0 kcal/mol